Geometry and vibrations (calculated, gas phase, Å, at the energy minimum)

O=C(O)C/C=N\OC(=O)C[SiH3], C5H9NO4Si

20
C5H9NO4Si
H 2.6880 4.4392 1.1452
H -0.1964 -3.7009 -2.1109
O -1.7496 -0.5380 -2.5286
H 1.3443 1.7263 -0.5341
H -2.0362 -1.8196 0.3917
O 1.9432 2.6768 2.3840
C -1.4649 -0.7717 -1.3899
C 0.7987 2.0078 0.3676
H -0.8249 -4.4563 0.0888
C 1.6765 2.8739 1.2285
Si -0.4158 -3.2893 -0.7134
H 0.6056 0.6514 2.1301
H -2.6766 -2.4490 -1.1519
C -1.8106 -2.0200 -0.6516
H 0.8285 -2.7211 -0.1682
C 0.3220 0.7966 1.0967
O -0.7158 0.1870 -0.7388
O 2.1407 3.9280 0.5359
H -0.0456 2.6017 0.0134
N -0.4112 -0.1230 0.6056

Harmonic vibrations (cm^-1): 22, 32, 59, 75, 85, 98, 135, 158, 219, 269, 450, 456, 484, 521, 535, 545, 587, 614, 642, 655, 708, 810, 855, 875, 879, 934, 943, 963, 971, 980, 991, 1091, 1125, 1169, 1188, 1217, 1260, 1295, 1334, 1427, 1437, 1444, 1703, 1822, 1824, 2264, 2272, 2276, 3065, 3088, 3100, 3160, 3203, 3771
Zero-point energy: 88.8 kcal/mol
Entropy at 298.15 K (vibrations below 60 cm^-1 counted as 60): 478.2 J/(mol K)
Rotational constants (GHz): 2.060, 0.365, 0.330

NS(=O)(=O)c1ccnc(OC[C@H]2CCS[C@H](OC(F)(F)F)C2)c1, C12H15F3N2O4S2

38
C12H15F3N2O4S2
C 0.8311 0.6409 4.1168
H 2.4835 2.0641 2.1101
H -1.5901 0.0918 0.7414
C 1.4887 2.4938 2.2288
O 2.0961 -0.0515 3.9816
N -1.2434 0.4249 -6.1685
H -2.9124 -2.0622 -4.5179
C -0.6030 -0.3725 0.6929
F 3.8383 -0.9862 4.8401
C -0.8371 -0.7192 -1.6316
N -2.0029 -1.2738 -1.3630
O -0.0791 -0.2408 -0.6317
S -0.4818 -0.9195 -5.6211
H 1.3499 -0.1572 1.5011
H -1.8357 0.2214 -6.9598
H -0.1714 -1.0183 3.2506
C 0.4841 1.7963 1.3280
F 1.9389 -1.3078 5.8084
H -0.5991 1.1843 -6.3303
O -1.0035 -2.0253 -6.3545
H 1.5528 3.5562 1.9996
C -1.0764 -1.0613 -3.9618
O 0.9136 -0.6351 -5.5493
H 0.6630 -0.1433 -3.0872
C -2.7226 -1.7379 -2.4001
C -0.0960 0.0558 3.0676
H -3.6685 -2.1962 -2.1454
C -0.3075 -0.5864 -2.9261
S 1.0337 2.4218 3.9786
C 2.6804 -0.4203 5.1283
F 2.9008 0.6004 5.9581
H -1.0847 0.4940 3.2195
H 0.4303 0.4647 5.1138
H -0.4962 2.2676 1.4433
H 0.7916 1.9216 0.2890
C 0.3683 0.3061 1.6347
H -0.7190 -1.4307 0.9311
C -2.3145 -1.6604 -3.7150

Harmonic vibrations (cm^-1): 16, 16, 26, 30, 41, 60, 74, 97, 115, 139, 145, 171, 190, 199, 230, 232, 261, 290, 295, 310, 330, 374, 400, 419, 445, 448, 454, 484, 492, 503, 521, 550, 584, 615, 628, 633, 648, 670, 679, 696, 734, 750, 767, 804, 837, 845, 887, 902, 909, 928, 938, 949, 987, 993, 1002, 1034, 1058, 1076, 1088, 1090, 1113, 1124, 1132, 1156, 1179, 1190, 1199, 1225, 1252, 1259, 1274, 1280, 1292, 1307, 1311, 1323, 1336, 1347, 1353, 1380, 1394, 1409, 1421, 1423, 1454, 1475, 1476, 1492, 1504, 1516, 1589, 1611, 1644, 3026, 3035, 3038, 3046, 3057, 3086, 3088, 3094, 3099, 3116, 3188, 3228, 3229, 3543, 3661
Zero-point energy: 177.4 kcal/mol
Entropy at 298.15 K (vibrations below 60 cm^-1 counted as 60): 651.9 J/(mol K)
Rotational constants (GHz): 0.551, 0.064, 0.064

C=CC/N=C\c1ccc(C)cc1, C11H13N

25
C11H13N
C 2.0657 -1.7179 0.1827
C 0.8806 -2.3909 0.4823
H 0.0007 -4.0754 1.4864
H -0.6027 3.5083 1.1377
C 2.0433 -0.4078 -0.2726
H 3.0128 -2.2284 0.3012
H -0.5961 1.7503 1.1679
H 1.7622 -4.0129 1.5813
C -2.1665 2.6253 0.0296
C 0.8361 0.2808 -0.4138
N 0.2197 2.7034 -0.5578
H -1.8103 2.4695 -2.0391
H -1.3019 0.1036 -0.2771
C 0.9054 -3.8221 0.9374
C -0.3241 -1.7108 0.3123
C -0.3528 -0.3927 -0.1284
C -2.5404 2.5382 -1.2452
H 1.6397 1.8502 -1.6792
H 0.9772 -4.4975 0.0842
H -2.9183 2.7062 0.8065
C 0.8874 1.6768 -0.9099
H -3.5854 2.5484 -1.5177
H 2.9715 0.0953 -0.5124
C -0.7487 2.6200 0.5187
H -1.2552 -2.2200 0.5249

Harmonic vibrations (cm^-1): 6, 43, 65, 92, 132, 158, 223, 283, 326, 359, 410, 427, 443, 502, 565, 632, 639, 654, 722, 789, 823, 853, 863, 906, 940, 950, 978, 984, 998, 1011, 1017, 1041, 1051, 1065, 1119, 1134, 1204, 1218, 1246, 1266, 1317, 1322, 1344, 1377, 1411, 1418, 1444, 1449, 1496, 1500, 1503, 1552, 1616, 1662, 1689, 1696, 3000, 3040, 3053, 3086, 3107, 3129, 3150, 3161, 3168, 3174, 3184, 3197, 3247
Zero-point energy: 132.4 kcal/mol
Entropy at 298.15 K (vibrations below 60 cm^-1 counted as 60): 450.7 J/(mol K)
Rotational constants (GHz): 2.103, 0.504, 0.436

CCCC(=O)/C=C(/O)c1ccc(C#N)cc1, C13H13NO2

29
C13H13NO2
C 2.1356 1.7528 -1.1874
N 3.7270 3.2908 -3.9031
H 1.1404 1.0067 0.5512
C -2.8827 1.2973 2.5131
H -2.0092 -1.2829 2.5437
H 3.1266 -0.1346 -3.8332
H -4.3159 -0.2621 2.1376
C -3.4063 0.1329 1.6835
C 1.5683 -0.5637 -0.8464
C 2.6888 1.4283 -2.4279
C 2.6930 0.1065 -2.8742
C 1.5743 0.7584 -0.4044
C -2.3944 -0.9936 1.5611
O 1.8506 -2.7216 -0.0189
H 2.1574 -1.9136 -2.4067
H -0.3290 -2.5421 1.2967
H -1.9944 1.7290 2.0555
C -1.2152 -0.6608 0.6647
H 1.4385 -3.4415 0.4682
C -0.1333 -1.6619 0.6925
C 3.2628 2.4588 -3.2445
H -3.6682 0.4813 0.6848
H 2.1452 2.7778 -0.8482
O -1.2115 0.3332 -0.0364
H -2.8566 -1.8947 1.1449
C 1.0186 -1.6489 -0.0118
H -2.6248 0.9697 3.5215
H -3.6303 2.0840 2.6002
C 2.1445 -0.8856 -2.0763

Harmonic vibrations (cm^-1): 20, 33, 43, 65, 115, 122, 138, 173, 174, 220, 226, 259, 300, 317, 371, 407, 415, 456, 487, 526, 546, 562, 578, 636, 662, 675, 675, 751, 801, 813, 825, 852, 861, 888, 907, 953, 979, 990, 1039, 1054, 1070, 1097, 1129, 1138, 1168, 1200, 1222, 1239, 1249, 1280, 1306, 1316, 1340, 1377, 1397, 1416, 1435, 1458, 1464, 1489, 1506, 1517, 1548, 1605, 1649, 1668, 1748, 2281, 3018, 3036, 3049, 3059, 3094, 3113, 3127, 3138, 3204, 3209, 3219, 3228, 3805
Zero-point energy: 145.1 kcal/mol
Entropy at 298.15 K (vibrations below 60 cm^-1 counted as 60): 525.2 J/(mol K)
Rotational constants (GHz): 0.902, 0.267, 0.216

C=C[C@H]1CC[C@H]([Si](C)(C)[C@](Cl)([C@@H](O)C2CC2)C(F)(F)F)[C@H]2N[C@H]21, C16H25ClF3NOSi

48
C16H25ClF3NOSi
H 3.8553 0.1567 1.2004
H -3.3533 1.8978 1.8466
H -1.6450 0.2920 1.0191
C 3.1047 0.1942 4.3404
C -2.3069 0.6466 -3.2392
H 2.7270 -0.8181 -0.7597
H -0.0977 -1.0738 0.3393
H 3.3608 -2.2106 1.2381
H -0.3778 -2.3246 -2.6294
H -3.6782 0.0052 -1.2532
H -2.7080 -1.9896 -0.3341
C 0.8458 0.7773 0.7827
N 0.6212 0.5557 2.2293
F -2.5299 -0.5992 -3.6633
C -1.6982 0.6417 -1.8360
H 0.4688 1.7169 0.3977
H -0.0220 -1.2611 -3.9928
H 1.2522 2.2076 -1.8998
H 1.7621 -1.9144 1.9183
H 3.5629 -0.0104 5.2970
F -1.5018 1.2336 -4.1327
Si 0.1384 -0.0272 -1.8579
H 0.9540 1.6126 -3.5325
H 4.4270 -1.0313 3.2939
C 3.5757 -0.3608 3.2248
H 1.7444 -2.2644 -0.5982
C 0.2619 -1.5140 -2.9717
H -3.5174 -0.5597 2.4115
H 1.2962 -1.8619 -2.9921
H 2.2687 0.9328 -2.5740
H 2.2467 0.8510 4.3311
H 2.3199 1.8976 1.9605
C 1.9630 -1.2999 -0.1382
C -3.7508 -0.2477 1.4056
C -2.6169 0.2638 0.5486
H 0.1977 1.3808 2.6399
O -2.2837 -1.5088 -1.0500
C 1.9700 0.8939 1.7463
H -4.5345 -0.8145 0.9209
C 2.5304 -1.5023 1.2613
F -3.4804 1.2870 -3.2926
Cl -1.6484 2.3722 -1.3436
C 3.0264 -0.1747 1.8397
C 1.2473 1.3171 -2.5262
C -3.6503 1.2121 1.0685
H -4.3579 1.6114 0.3570
C -2.6507 -0.1395 -0.8971
C 0.6812 -0.4494 -0.1043

Harmonic vibrations (cm^-1): 28, 42, 46, 63, 75, 79, 94, 99, 112, 125, 136, 145, 158, 164, 171, 192, 202, 211, 214, 222, 233, 256, 263, 276, 280, 301, 316, 334, 339, 349, 360, 398, 426, 435, 485, 519, 545, 562, 596, 608, 636, 668, 683, 700, 705, 740, 769, 785, 789, 820, 827, 832, 845, 863, 872, 878, 892, 921, 927, 931, 937, 951, 964, 966, 993, 1018, 1024, 1044, 1050, 1052, 1068, 1083, 1089, 1097, 1106, 1142, 1151, 1169, 1176, 1201, 1203, 1205, 1217, 1220, 1233, 1238, 1257, 1280, 1283, 1290, 1292, 1296, 1309, 1328, 1338, 1346, 1366, 1378, 1384, 1387, 1430, 1456, 1458, 1461, 1463, 1468, 1469, 1474, 1476, 1490, 1495, 1519, 1691, 2985, 2998, 3000, 3033, 3037, 3038, 3053, 3078, 3088, 3113, 3117, 3132, 3134, 3136, 3136, 3145, 3150, 3150, 3156, 3201, 3229, 3243, 3244, 3497, 3817
Zero-point energy: 245.8 kcal/mol
Entropy at 298.15 K (vibrations below 60 cm^-1 counted as 60): 708.2 J/(mol K)
Rotational constants (GHz): 0.380, 0.153, 0.134

CCC(=O)Nc1[nH]cc2c1CCN2, C9H13N3O

26
C9H13N3O
C -0.0464 -0.6068 1.4587
H -2.1761 0.7695 -0.4422
C 0.3134 -2.0792 3.2334
H 2.0673 1.0668 -2.5554
H 1.5144 1.8636 -4.8812
H 1.6160 -0.3792 2.8094
C 1.1554 1.6277 -2.7655
H 1.3667 2.6766 -2.5468
C -2.2838 -0.2284 1.4742
N 0.4543 0.5441 -0.7104
N -1.7142 0.3240 0.3328
C 0.0462 1.2029 -1.8278
H 1.4354 0.3636 -0.6003
N -1.0057 -1.4293 3.4068
H -0.1836 2.0111 -4.4046
C -0.3702 0.0982 0.3275
H -1.7228 -2.0808 3.6872
C 1.0909 -1.1640 2.2596
H 0.5773 0.4256 -4.4687
H 1.8260 -1.7327 1.6916
H -3.3383 -0.1491 1.6592
O -1.1291 1.4574 -2.0525
H 0.8114 -2.1919 4.1937
C 0.7425 1.4731 -4.2214
C -1.2506 -0.7963 2.1706
H 0.2037 -3.0664 2.7723

Harmonic vibrations (cm^-1): 23, 55, 74, 121, 166, 198, 218, 234, 264, 303, 340, 349, 490, 512, 558, 570, 589, 629, 654, 678, 693, 706, 731, 794, 814, 836, 893, 934, 950, 1021, 1046, 1074, 1079, 1084, 1099, 1107, 1185, 1200, 1220, 1243, 1271, 1297, 1319, 1332, 1336, 1391, 1412, 1417, 1460, 1476, 1496, 1503, 1507, 1516, 1524, 1534, 1617, 1696, 1728, 3001, 3030, 3042, 3053, 3085, 3089, 3107, 3128, 3148, 3283, 3570, 3629, 3658
Zero-point energy: 137.8 kcal/mol
Entropy at 298.15 K (vibrations below 60 cm^-1 counted as 60): 458.0 J/(mol K)
Rotational constants (GHz): 2.241, 0.395, 0.343